Geometry and vibrations, computed (isolated molecules, Å, at the energy minimum):

CS(=O)(=O)CC(=N)C(N)=O, C4H8N2O3S:

18
CS(=O)(=O)CC(=N)C(N)=O
H 0.9147 1.5246 1.6737
C 1.0748 -1.4449 0.2803
H 1.5364 -3.1102 1.3433
H 1.6300 -1.5990 2.2242
H 0.7586 0.2389 -1.6613
O -1.1751 2.2342 0.4667
C 0.9604 0.0550 0.4740
O -1.2248 2.1401 -2.0149
C 0.6459 0.8437 -0.7658
H -1.8664 -0.4454 0.2725
H -1.7843 -0.5941 -1.5133
O 0.7826 -1.9568 -0.7874
N 1.4941 -2.1091 1.3694
C -2.0283 0.0558 -0.6778
H 1.2657 1.7376 -0.8313
H -3.0529 0.4135 -0.7485
S -1.0147 1.4967 -0.7544
N 1.0833 0.5194 1.6507

Frequencies (harmonic, cm-1): 37, 53, 68, 143, 192, 225, 280, 306, 336, 356, 380, 422, 465, 510, 554, 581, 648, 681, 754, 767, 845, 913, 954, 976, 989, 1064, 1104, 1149, 1197, 1263, 1322, 1358, 1381, 1435, 1454, 1461, 1464, 1604, 1684, 1764, 3063, 3081, 3160, 3170, 3178, 3462, 3592, 3738
Zero-point energy: 356.4 kJ/mol
Entropy at 298.15 K (vibrations below 60 cm^-1 counted as 60): 431.1 J/(mol K)
Rotational constants (GHz): 2.270, 0.769, 0.678

O=C1N[C@H](c2cccs2)[C@H]1c1ccco1, C11H9NO2S:

24
O=C1N[C@H](c2cccs2)[C@H]1c1ccco1
H -1.4497 -0.0849 -0.2753
H -1.5560 -1.3844 1.9849
H 0.9032 0.3641 -3.5843
O 0.7051 2.6834 -2.0297
C 0.8153 -0.4991 -1.5998
C -0.7485 0.5767 1.6132
H -1.6879 2.6068 -0.4850
C 1.0381 -2.5943 -2.1835
C 1.0629 -1.8806 -3.3331
C -0.9256 -0.2424 3.7797
C -0.7475 0.6455 0.1283
H -0.1318 1.4295 4.9675
C -1.1390 -0.4759 2.3936
O 0.8886 -1.7705 -1.1092
C 0.6359 0.5783 -0.6086
C -0.3800 0.9856 4.0186
H 1.1748 -2.2775 -4.3259
N -0.8984 1.9824 -0.4507
C 0.9153 -0.5063 -2.9524
S -0.1251 1.8639 2.5705
H 1.1121 -3.6424 -1.9619
H -1.1719 -0.9460 4.5594
C 0.2411 1.9421 -1.2076
H 1.4689 0.6459 0.0914

Frequencies (harmonic, cm-1): 29, 39, 42, 78, 95, 137, 178, 266, 291, 337, 367, 421, 498, 552, 579, 606, 610, 641, 651, 694, 713, 749, 764, 787, 832, 843, 849, 877, 886, 897, 917, 938, 966, 991, 1027, 1041, 1062, 1100, 1101, 1150, 1173, 1183, 1220, 1235, 1249, 1260, 1266, 1334, 1355, 1385, 1413, 1423, 1484, 1549, 1582, 1643, 1858, 3068, 3085, 3209, 3226, 3255, 3261, 3271, 3293, 3614
Zero-point energy: 469.5 kJ/mol
Entropy at 298.15 K (vibrations below 60 cm^-1 counted as 60): 475.9 J/(mol K)
Rotational constants (GHz): 1.013, 0.355, 0.279

O=C1N[C@H](c2cccs2)[C@@H]1c1ccco1, C11H9NO2S:

24
O=C1N[C@H](c2cccs2)[C@@H]1c1ccco1
H -0.6929 0.6743 -2.5363
H -2.5380 -0.3583 3.4113
H 0.0264 -0.5832 3.9375
C 0.2962 -2.7324 -0.7189
C -1.9537 0.5954 1.4991
H -1.6061 1.9771 -0.7608
H -0.2816 -3.5887 -0.4255
C -0.6496 1.5338 -0.4808
H 0.7088 3.3254 -0.2357
H -2.9253 0.7980 1.0728
N 0.4807 2.4448 -0.6667
C 0.4930 -0.6495 -1.3449
H 2.4092 -3.2306 -0.7267
C 1.0363 1.7885 -1.7287
O 1.9948 2.0075 -2.4174
C -0.4190 -0.1629 3.0519
O -0.4146 -1.6073 -1.0037
C -0.0409 0.6876 -1.6634
C 1.6227 -2.5140 -0.8803
C 1.7534 -1.1482 -1.2911
S 0.5785 0.4591 1.8086
C -0.7847 0.9189 0.8657
H 2.6522 -0.6041 -1.5225
C -1.7457 -0.0313 2.7565

Frequencies (harmonic, cm-1): 26, 46, 58, 64, 115, 137, 178, 263, 288, 364, 374, 421, 504, 542, 584, 608, 608, 642, 651, 692, 713, 749, 763, 800, 822, 839, 849, 879, 885, 898, 908, 916, 958, 995, 1019, 1035, 1064, 1100, 1103, 1138, 1175, 1187, 1222, 1243, 1252, 1262, 1277, 1336, 1356, 1386, 1414, 1427, 1481, 1546, 1579, 1642, 1858, 3062, 3088, 3207, 3225, 3254, 3260, 3270, 3292, 3618
Zero-point energy: 469.6 kJ/mol
Entropy at 298.15 K (vibrations below 60 cm^-1 counted as 60): 473.3 J/(mol K)
Rotational constants (GHz): 0.762, 0.554, 0.401

C=Cc1cscc1O, C6H6OS:

14
C=Cc1cscc1O
C -0.4985 0.5290 -1.3961
S 1.8656 -2.0191 0.5343
H -1.6570 1.7884 -0.1480
H -0.2772 0.2785 -2.4273
C 0.9928 -1.0580 1.6527
H 1.1215 -1.1891 2.7140
O -0.6485 0.7300 1.6166
H 1.3882 -1.5176 -1.7967
C 1.1348 -1.2327 -0.7892
C 0.2417 -0.2590 -0.4167
H -1.8748 1.9998 -1.9738
H -0.5703 0.6288 2.5675
C -1.3927 1.4939 -1.1504
C 0.1744 -0.1728 1.0130

Frequencies (harmonic, cm-1): 82, 210, 229, 264, 332, 369, 432, 467, 552, 610, 644, 661, 760, 773, 801, 885, 899, 937, 1019, 1040, 1161, 1163, 1217, 1301, 1341, 1432, 1477, 1515, 1595, 1681, 3152, 3172, 3243, 3245, 3271, 3844
Zero-point energy: 273.8 kJ/mol
Entropy at 298.15 K (vibrations below 60 cm^-1 counted as 60): 358.1 J/(mol K)
Rotational constants (GHz): 3.475, 1.389, 0.992

O/N=C/c1cc(OC[C@]2(F)CCOCO2)ccn1, C11H13FN2O4:

31
O/N=C/c1cc(OC[C@]2(F)CCOCO2)ccn1
N -3.9909 0.6566 -1.5059
C -2.6808 1.2309 0.4258
H 4.6369 -1.5361 1.1205
O -0.4979 0.4525 0.7178
H -4.6849 1.8520 0.0168
H -0.9492 -0.7681 -1.7075
C -3.1718 -0.7161 -3.2409
H 1.2549 1.5858 2.2750
H -2.5996 1.7479 1.3699
C 3.8648 -0.9946 1.6537
C 0.5819 -0.3410 0.2650
O 2.7232 -1.0103 0.8074
H -4.1394 -0.5883 -3.7152
C -3.8339 1.2822 -0.3316
H 3.7513 2.0307 2.7521
C -1.7356 -0.1748 -1.2694
H 0.9838 0.0438 -0.6739
C 3.3327 1.0439 2.5783
N -2.2458 -1.4160 -3.7710
H 3.6100 -1.4882 2.5962
H 2.2732 1.6920 0.8297
C 2.0737 1.1171 1.7338
H 3.1238 0.5723 3.5433
C -2.9515 -0.0513 -1.9504
C 1.6610 -0.2841 1.3212
H 0.2797 -1.3815 0.1360
C -1.6056 0.4801 -0.0556
O 4.3260 0.2944 1.8875
O -2.6704 -1.9520 -4.9858
F 1.1824 -0.9330 2.4565
H -1.9022 -2.4468 -5.2792

Frequencies (harmonic, cm-1): 26, 32, 52, 84, 111, 113, 149, 166, 197, 214, 245, 280, 301, 339, 372, 382, 412, 422, 450, 476, 492, 523, 539, 553, 639, 641, 678, 717, 753, 773, 826, 847, 872, 878, 928, 953, 968, 990, 998, 1005, 1013, 1022, 1031, 1046, 1103, 1108, 1123, 1138, 1183, 1211, 1232, 1257, 1260, 1272, 1277, 1287, 1306, 1314, 1343, 1349, 1398, 1408, 1430, 1441, 1447, 1472, 1475, 1505, 1511, 1522, 1532, 1619, 1640, 1680, 3026, 3027, 3043, 3072, 3104, 3132, 3138, 3156, 3170, 3182, 3218, 3232, 3840
Zero-point energy: 638.2 kJ/mol
Entropy at 298.15 K (vibrations below 60 cm^-1 counted as 60): 533.5 J/(mol K)
Rotational constants (GHz): 0.809, 0.175, 0.151